Enthalpies of isomers of C4H4F3NO, calculated (gas phase, 298.15 K, ±0.19 kcal/mol):

| isomer | relative enthalpy (kcal/mol) |
| --- | --- |
| C=C/C=N\OC(F)(F)F | 0.7 |
| C=C/C=N/OC(F)(F)F | 0.0 |